## Effects of one substituent (calculated, isolated molecules, 298.15 K, machine-learned potential, ±2 kJ/mol)

### Bond dissociation enthalpy

substituent: molecule; product; bond dissociation enthalpy (kJ/mol)
phenyl: O=C(Cc1ccccc1)NCC(F)(F)F; O=C([CH]c1ccccc1)NCC(F)(F)F + [H]; 372.5
tert-butyl: CC(C)(C)CC(=O)NCC(F)(F)F; CC(C)(C)[CH]C(=O)NCC(F)(F)F + [H]; 399.6
hydroxy: O=C(CO)NCC(F)(F)F; O=C([CH]O)NCC(F)(F)F + [H]; 354.5
aminomethyl: NCCC(=O)NCC(F)(F)F; NC[CH]C(=O)NCC(F)(F)F + [H]; 403.1
phosphono: O=C(CP(=O)(O)O)NCC(F)(F)F; O=C([CH]P(=O)(O)O)NCC(F)(F)F + [H]; 410.3
fluoro: O=C(CF)NCC(F)(F)F; O=C([CH]F)NCC(F)(F)F + [H]; 399.6
acetamido: CC(=O)NCC(=O)NCC(F)(F)F; CC(=O)N[CH]C(=O)NCC(F)(F)F + [H]; 360.0
ethynyl: C#CCC(=O)NCC(F)(F)F; C#C[CH]C(=O)NCC(F)(F)F + [H]; 363.2
carboxy: O=C(O)CC(=O)NCC(F)(F)F; O=C(O)[CH]C(=O)NCC(F)(F)F + [H]; 390.0
trifluoromethyl: O=C(CC(F)(F)F)NCC(F)(F)F; O=C([CH]C(F)(F)F)NCC(F)(F)F + [H]; 420.5
benzyl: O=C(CCc1ccccc1)NCC(F)(F)F; O=C([CH]Cc1ccccc1)NCC(F)(F)F + [H]; 397.6
methoxy: COCC(=O)NCC(F)(F)F; CO[CH]C(=O)NCC(F)(F)F + [H]; 372.5
hydroxymethyl: O=C(CCO)NCC(F)(F)F; O=C([CH]CO)NCC(F)(F)F + [H]; 403.1
dimethoxyphosphoryloxy: COP(=O)(OC)OCC(=O)NCC(F)(F)F; COP(=O)(OC)O[CH]C(=O)NCC(F)(F)F + [H]; 397.9
methylsulfonyl: CS(=O)(=O)CC(=O)NCC(F)(F)F; CS(=O)(=O)[CH]C(=O)NCC(F)(F)F + [H]; 419.9
propargyl: C#CCCC(=O)NCC(F)(F)F; C#CC[CH]C(=O)NCC(F)(F)F + [H]; 399.1
methyl: CCC(=O)NCC(F)(F)F; C[CH]C(=O)NCC(F)(F)F + [H]; 391.4
formyl: O=CCC(=O)NCC(F)(F)F; O=C[CH]C(=O)NCC(F)(F)F + [H]; 378.2
acetoxy: CC(=O)OCC(=O)NCC(F)(F)F; CC(=O)O[CH]C(=O)NCC(F)(F)F + [H]; 387.5
amino: NCC(=O)NCC(F)(F)F; N[CH]C(=O)NCC(F)(F)F + [H]; 366.0
propynyl: CC#CCC(=O)NCC(F)(F)F; CC#C[CH]C(=O)NCC(F)(F)F + [H]; 358.9
vinyl: C=CCC(=O)NCC(F)(F)F; C=C[CH]C(=O)NCC(F)(F)F + [H]; 361.3
carbamoyl: NC(=O)CC(=O)NCC(F)(F)F; NC(=O)[CH]C(=O)NCC(F)(F)F + [H]; 390.1
2-thienyl: O=C(Cc1cccs1)NCC(F)(F)F; O=C([CH]c1cccs1)NCC(F)(F)F + [H]; 354.7
methylthio: CSCC(=O)NCC(F)(F)F; CS[CH]C(=O)NCC(F)(F)F + [H]; 375.5
cyano: N#CCC(=O)NCC(F)(F)F; N#C[CH]C(=O)NCC(F)(F)F + [H]; 384.1
dimethylamino: CN(C)CC(=O)NCC(F)(F)F; CN(C)[CH]C(=O)NCC(F)(F)F + [H]; 375.0
acetyl: CC(=O)CC(=O)NCC(F)(F)F; CC(=O)[CH]C(=O)NCC(F)(F)F + [H]; 381.9
methylsulfonyloxy: CS(=O)(=O)OCC(=O)NCC(F)(F)F; CS(=O)(=O)O[CH]C(=O)NCC(F)(F)F + [H]; 398.4
ethyl: CCCC(=O)NCC(F)(F)F; CC[CH]C(=O)NCC(F)(F)F + [H]; 395.6
H: CC(=O)NCC(F)(F)F; [CH2]C(=O)NCC(F)(F)F + [H]; 412.9
nitro: O=C(C[N+](=O)[O-])NCC(F)(F)F; O=C([CH][N+](=O)[O-])NCC(F)(F)F + [H]; 402.8
cyclopropyl: O=C(CC1CC1)NCC(F)(F)F; O=C([CH]C1CC1)NCC(F)(F)F + [H]; 383.2
methoxycarbonyl: COC(=O)CC(=O)NCC(F)(F)F; COC(=O)[CH]C(=O)NCC(F)(F)F + [H]; 389.3
bromo: O=C(CBr)NCC(F)(F)F; O=C([CH]Br)NCC(F)(F)F + [H]; 394.3
mercapto: O=C(CS)NCC(F)(F)F; O=C([CH]S)NCC(F)(F)F + [H]; 360.1
chloro: O=C(CCl)NCC(F)(F)F; O=C([CH]Cl)NCC(F)(F)F + [H]; 389.9
isopropyl: CC(C)CC(=O)NCC(F)(F)F; CC(C)[CH]C(=O)NCC(F)(F)F + [H]; 397.6

vinyl: C=CCCC(C#N)C=C; C=CCC[C](C#N)C=C + [H]; 335.5
hydroxy: C=CCCC(O)C#N; C=CCC[C](O)C#N + [H]; 363.8
methyl: C=CCCC(C)C#N; C=CCC[C](C)C#N + [H]; 378.9
cyclopropyl: C=CCCC(C#N)C1CC1; C=CCC[C](C#N)C1CC1 + [H]; 370.4
cyano: C=CCCC(C#N)C#N; C=CCC[C](C#N)C#N + [H]; 360.2
cyanomethyl: C=CCCC(C#N)CC#N; C=CCC[C](C#N)CC#N + [H]; 384.3
dimethylphosphino: C=CCCC(C#N)P(C)C; C=CCC[C](C#N)P(C)C + [H]; 372.8
tert-butyl: C=CCCC(C#N)C(C)(C)C; C=CCC[C](C#N)C(C)(C)C + [H]; 384.1
H: C=CCCCC#N; C=CCC[CH]C#N + [H]; 391.4
amino: C=CCCC(N)C#N; C=CCC[C](N)C#N + [H]; 351.6

### Proton affinity

substituent: molecule; product; proton affinity (kJ/mol)
tert-butyl: CC(C)(C)c1nc(O)co1; CC(C)(C)c1[nH+]c(O)co1; 910.0
aminomethyl: NCc1nc(O)co1; NCc1[nH+]c(O)co1; 913.6
dimethylamino: CN(C)c1nc(O)co1; CN(C)c1[nH+]c(O)co1; 936.2
nitro: O=[N+]([O-])c1nc(O)co1; O=[N+]([O-])c1[nH+]c(O)co1; 800.8
bromo: Oc1coc(Br)n1; Oc1coc(Br)[nH+]1; 856.7
benzyl: Oc1coc(Cc2ccccc2)n1; Oc1coc(Cc2ccccc2)[nH+]1; 916.1
cyclopropyl: Oc1coc(C2CC2)n1; Oc1coc(C2CC2)[nH+]1; 902.2
acetoxy: CC(=O)Oc1nc(O)co1; CC(=O)Oc1[nH+]c(O)co1; 898.1
carboxy: O=C(O)c1nc(O)co1; O=C(O)c1[nH+]c(O)co1; 855.2
hydroxymethyl: OCc1nc(O)co1; OCc1[nH+]c(O)co1; 895.2
methyl: Cc1nc(O)co1; Cc1[nH+]c(O)co1; 891.2
H: Oc1cocn1; Oc1coc[nH+]1; 861.9
chloro: Oc1coc(Cl)n1; Oc1coc(Cl)[nH+]1; 850.0
acetyl: CC(=O)c1nc(O)co1; CC(=O)c1[nH+]c(O)co1; 866.8
fluoro: Oc1coc(F)n1; Oc1coc(F)[nH+]1; 828.0
mercapto: Oc1coc(S)n1; Oc1coc(S)[nH+]1; 876.5
methylsulfonyl: CS(=O)(=O)c1nc(O)co1; CS(=O)(=O)c1[nH+]c(O)co1; 848.5
methoxy: COc1nc(O)co1; COc1[nH+]c(O)co1; 894.9
formyl: O=Cc1nc(O)co1; O=Cc1[nH+]c(O)co1; 845.1
phenyl: Oc1coc(-c2ccccc2)n1; Oc1coc(-c2ccccc2)[nH+]1; 904.5
vinyl: C=Cc1nc(O)co1; C=Cc1[nH+]c(O)co1; 890.9
methoxycarbonyl: COC(=O)c1nc(O)co1; COC(=O)c1[nH+]c(O)co1; 872.4
ethyl: CCc1nc(O)co1; CCc1[nH+]c(O)co1; 898.1
carbamoyl: NC(=O)c1nc(O)co1; NC(=O)c1[nH+]c(O)co1; 868.6
isopropyl: CC(C)c1nc(O)co1; CC(C)c1[nH+]c(O)co1; 903.7
ethynyl: C#Cc1nc(O)co1; C#Cc1[nH+]c(O)co1; 871.3
hydroxy: Oc1coc(O)n1; Oc1coc(O)[nH+]1; 874.1
trifluoromethyl: Oc1coc(C(F)(F)F)n1; Oc1coc(C(F)(F)F)[nH+]1; 823.2
cyano: N#Cc1nc(O)co1; N#Cc1[nH+]c(O)co1; 805.0
methylthio: CSc1nc(O)co1; CSc1[nH+]c(O)co1; 896.2
acetamido: CC(=O)Nc1nc(O)co1; CC(=O)Nc1[nH+]c(O)co1; 922.0
amino: Nc1nc(O)co1; Nc1[nH+]c(O)co1; 907.0